**Enthalpies of isomers, calculated (gas phase, 298.15 K)**

C16H27F2N3O (±1.3 kJ/mol):

isomer                                                  relative enthalpy (kJ/mol)
O/N=C/[C@@H]1[C@@H]2CCCN[C@H]2CN[C@@H]1CC(F)(F)C1CCCC1  0
O/N=C/[C@@H]1[C@H]2CCCN[C@@H]2CN[C@@H]1CC(F)(F)C1CCCC1  2
O/N=C/[C@@H]1[C@@H]2CCCN[C@@H]2CN[C@H]1CC(F)(F)C1CCCC1  13
O/N=C/[C@@H]1[C@@H]2CCCN[C@H]2CN[C@H]1CC(F)(F)C1CCCC1   22

C11H12ClF3O (±3 kJ/mol):

isomer                            relative enthalpy (kJ/mol)
Cc1ccc([C@@H](Cl)CCOC(F)(F)F)cc1  0
COc1ccc([C@@H](Cl)CCC(F)(F)F)cc1  33